Distorted molecules: calculated forces (eV/Å, ±0.009) and positions (Å); atoms in the order of the SMILES, hydrogens last

**COCc1cc(-c2ccncc2)on1**

Energy above the relaxed shape: 0.580 eV

atom Fx Fy Fz x y z
C1 2.287 0.463 -1.833 3.415 1.286 1.582
O2 0.243 -0.660 1.220 3.417 1.464 0.120
C3 1.619 1.872 -1.676 2.340 2.243 -0.297
C4 -2.727 -1.523 0.849 1.058 1.613 -0.164
C5 -1.518 0.084 0.534 0.678 0.310 -0.602
C6 0.450 1.073 0.128 -0.635 0.144 -0.191
C7 1.671 -1.580 -0.931 -1.656 -0.905 -0.341
C8 1.547 1.934 0.298 -2.949 -0.771 0.145
C9 -1.156 -4.085 -1.268 -3.831 -1.752 0.004
N10 -0.954 1.131 0.901 -3.506 -2.949 -0.612
C11 -0.546 -1.117 -0.396 -2.269 -3.100 -1.057
C12 -1.136 2.802 1.377 -1.292 -2.152 -0.974
O13 1.055 -0.373 -0.659 -1.025 1.282 0.479
N14 -0.112 -0.094 -0.016 0.063 2.181 0.492
H15 -1.187 -0.461 0.620 2.541 0.779 1.869
H16 -0.859 0.669 -0.031 4.312 0.644 1.774
H17 -0.224 -0.502 0.059 3.543 2.281 2.041
H18 0.059 -0.429 0.903 2.500 2.485 -1.386
H19 -0.294 0.079 0.273 2.369 3.218 0.189
H20 0.494 -0.463 -0.417 1.264 -0.394 -1.125
H21 -0.169 0.765 0.392 -3.230 0.127 0.629
H22 0.190 0.347 -0.013 -4.852 -1.741 0.368
H23 0.061 0.277 0.078 -2.072 -4.069 -1.520
H24 1.203 -0.209 -0.394 -0.339 -2.294 -1.384

**CC(=O)N/C=C/C(=O)OCNC(C)=O**

Energy above the relaxed shape: 10.518 eV

atom Fx Fy Fz x y z
C1 3.583 -4.734 5.039 3.863 0.297 -1.173
C2 5.816 1.611 -2.732 3.451 1.365 -1.943
O3 3.635 0.827 0.580 4.094 2.109 -2.671
N4 -17.544 2.089 -2.128 2.274 1.484 -2.219
C5 11.850 -4.922 4.177 1.030 0.889 -1.743
C6 -6.480 4.371 -3.732 -0.200 0.803 -1.753
C7 -1.951 -2.839 0.559 -1.222 0.103 -1.068
O8 4.261 -1.066 1.632 -2.455 0.281 -1.334
O9 -1.478 0.979 -2.434 -0.591 -0.887 -0.242
C10 -6.483 7.933 -9.135 -1.600 -1.806 0.389
N11 12.378 -12.781 13.070 -2.365 -0.962 1.056
C12 -8.826 5.248 -6.556 -1.949 -1.001 2.696
C13 9.147 -5.682 3.669 -2.990 -0.090 3.454
O14 6.056 -4.132 2.563 -1.065 -1.547 3.097
H15 -0.507 0.866 0.075 4.967 0.165 -1.202
H16 0.094 -0.092 -2.258 3.624 0.366 -0.024
H17 -0.888 1.178 0.101 3.638 -0.748 -1.514
H18 2.243 0.676 -0.812 1.837 2.259 -2.702
H19 -0.781 -0.130 0.621 1.504 0.094 -1.143
H20 -0.799 0.284 -0.086 -0.639 1.513 -2.446
H21 4.990 -6.619 4.959 -1.038 -2.385 0.820
H22 2.224 -1.349 -0.406 -2.416 -2.066 -0.358
H23 -12.717 12.880 -3.853 -2.910 -0.383 0.957
H24 -5.275 5.134 -5.416 -3.497 0.407 2.873
H25 -0.644 1.597 0.756 -2.145 0.344 3.966
H26 -1.903 -1.328 1.749 -3.387 -0.762 4.109